## Bonds broken and formed, computed (gas phase, 298.15 K, bond dissociation enthalpies in kJ/mol, from a machine-learned potential, ±2 kJ/mol)

FCC=Cc1cccc(S)c1 + C (methane) → CSc1cccc(C=CCF)c1 + [H][H] (hydrogen); broken S-H in FCC=Cc1cccc(S)c1 337, C-H in C (methane) 438; formed S-C in CSc1cccc(C=CCF)c1 283, H-H in [H][H] (hydrogen) 435; ΔH 775 - 718 = 57 kJ/mol